Calculated isomers (isolated molecules, 298.15 K)

C9H11FS2 (±2 kJ/mol):

isomer	enthalpy above the lowest of these (kJ/mol)
CCSSCc1ccc(F)cc1	0
FCCSSCc1ccccc1	11
CSCSCc1ccc(F)cc1	32

C12H13F2N (±1 kJ/mol):

isomer	enthalpy above the lowest of these (kJ/mol)
Nc1ccc([C@@H]2C[C@H]2/C=C/C(F)F)cc1	0
Nc1ccc([C@@H]2C[C@@H]2/C=C/C(F)F)cc1	0
Nc1ccc([C@@H]2C[C@H]2/C=C\C(F)F)cc1	4
Nc1ccc([C@@H]2C[C@@H]2/C=C\C(F)F)cc1	5

C5H10N2 (±0.7 kJ/mol):

isomer	enthalpy above the lowest of these (kJ/mol)
C=CC/C(N)=N/C	0
C=CC/C(N)=N\C	9

C3H5BrOS2 (±1.4 kJ/mol):

isomer	enthalpy above the lowest of these (kJ/mol)
O=C(CS)SCBr	0
C[S@@](=O)CC(=S)Br	123
C[S@@](=O)C(=S)CBr	130

C13H14O2 (±3 kJ/mol):

isomer	enthalpy above the lowest of these (kJ/mol)
O=C(/C=C(\O)c1ccccc1)CC1CC1	0
C=CCC(=C=O)Cc1ccc(OC)cc1	108
CC#CC[C@@H](CC=O)Oc1ccccc1	130

C11H16 (±0.9 kJ/mol):

isomer	enthalpy above the lowest of these (kJ/mol)
C=C[C@@H]1C=CCC[C@H]1C(=C)C	0
C=C[C@@H]1C=CCC[C@@H]1C(=C)C	2